Computed conformers (gas phase, atoms numbered as in the SMILES, hydrogens last, ±0.1 kcal/mol)

**Cc1ccc([C@@H]2CC[C@@H](CCO)C2)cc1**

conformer  shape                                                                              energy above the lowest (kcal/mol)
1          C4-C5-C6-C7 70°; C8-C9-C10-C11 179°; C9-C10-C11-O12 60°; C10-C11-O12-H31 -180°     0.00
2          C4-C5-C6-C7 -110°; C8-C9-C10-C11 -63°; C9-C10-C11-O12 -61°; C10-C11-O12-H31 -179°  0.20
3          C4-C5-C6-C7 66°; C8-C9-C10-C11 -179°; C9-C10-C11-O12 -180°; C10-C11-O12-H31 -59°   0.47
4          C4-C5-C6-C7 68°; C8-C9-C10-C11 -65°; C9-C10-C11-O12 179°; C10-C11-O12-H31 59°      0.60
5          C4-C5-C6-C7 69°; C8-C9-C10-C11 -64°; C9-C10-C11-O12 -176°; C10-C11-O12-H31 -60°    0.71

**C=C(C)CC(=N)OCC#CC**

conformer  shape                                                                     energy above the lowest (kcal/mol)
1          C1-C2-C4-C5 -105°; C2-C4-C5-N6 24°; C4-C5-O7-C8 -177°; C5-O7-C8-C9 -179°  0.00
2          C1-C2-C4-C5 128°; C2-C4-C5-N6 115°; C4-C5-O7-C8 177°; C5-O7-C8-C9 -70°    2.80
3          C1-C2-C4-C5 114°; C2-C4-C5-N6 105°; C4-C5-O7-C8 174°; C5-O7-C8-C9 72°     3.14
4          C1-C2-C4-C5 -7°; C2-C4-C5-N6 102°; C4-C5-O7-C8 178°; C5-O7-C8-C9 -69°     3.51
5          C1-C2-C4-C5 110°; C2-C4-C5-N6 99°; C4-C5-O7-C8 177°; C5-O7-C8-C9 180°     4.11